Proton affinities (calculated, gas phase, 298.15 K, machine-learned potential, ±0.6 kcal/mol)

COC(=O)c1cccc2ccc(Cl)cc12

{"ion_formed": "COC(=[OH+])c1cccc2ccc(Cl)cc12", "atom": "O", "proton_affinity_kcal_per_mol": 203.8}

COC(=O)c1cccc2ccc(F)cc12

{"ion_formed": "COC(=[OH+])c1cccc2ccc(F)cc12", "atom": "O", "proton_affinity_kcal_per_mol": 203.7}

COC(=O)c1cccc2ccc(N(C)C)cc12

{"ion_formed": "COC(=O)c1cccc2ccc([NH+](C)C)cc12", "atom": "N", "proton_affinity_kcal_per_mol": 228.9}
{"ion_formed": "COC(=[OH+])c1cccc2ccc(N(C)C)cc12", "atom": "O", "proton_affinity_kcal_per_mol": 210.1}

COC(=O)c1cccc2ccc(N)cc12

{"ion_formed": "COC(=O)c1cccc2ccc([NH3+])cc12", "atom": "N", "proton_affinity_kcal_per_mol": 214.7}
{"ion_formed": "COC(=[OH+])c1cccc2ccc(N)cc12", "atom": "O", "proton_affinity_kcal_per_mol": 211.3}